Calculated heats of reaction (isolated molecules, 298.15 K, ±3 kJ/mol)

reaction	type	ΔH (kJ/mol)
NC(=S)Nc1ccc(C(F)(F)F)cc1 + ClCl (chlorine) -> NC(=S)Nc1ccc(C(F)(F)F)cc1Cl + Cl (hydrogen chloride)	chlorination of the aromatic ring	-117
NC(=S)Nc1ccc(C(F)(F)F)cc1 + O[N+](=O)[O-] (nitric acid) -> NC(=S)Nc1ccc(C(F)(F)F)c([N+](=O)[O-])c1 + O (water)	nitration of the aromatic ring with nitric acid	-88
NC(=S)Nc1ccc(C(F)(F)F)cc1 + ClCl (chlorine) -> NC(=S)Nc1ccc(C(F)(F)F)c(Cl)c1 + Cl (hydrogen chloride)	chlorination of the aromatic ring	-107
NC(=S)Nc1ccc(C(F)(F)F)cc1 + O[N+](=O)[O-] (nitric acid) -> NC(=S)Nc1ccc(C(F)(F)F)cc1[N+](=O)[O-] + O (water)	nitration of the aromatic ring with nitric acid	-113
NC(=S)Nc1ccc(N)cc1 + O[N+](=O)[O-] (nitric acid) -> NC(=S)Nc1ccc(N)c([N+](=O)[O-])c1 + O (water)	nitration of the aromatic ring with nitric acid	-128
NC(=S)Nc1ccc(N)cc1 + ClCl (chlorine) -> NC(=S)Nc1ccc(N)c(Cl)c1 + Cl (hydrogen chloride)	chlorination of the aromatic ring	-125
NC(=S)Nc1ccc(N)cc1 + O[N+](=O)[O-] (nitric acid) -> NC(=S)Nc1ccc(N)cc1[N+](=O)[O-] + O (water)	nitration of the aromatic ring with nitric acid	-116
NC(=S)Nc1ccc(N)cc1 + ClCl (chlorine) -> NC(=S)Nc1ccc(N)cc1Cl + Cl (hydrogen chloride)	chlorination of the aromatic ring	-119
NC(=S)Nc1ccc([N+](=O)[O-])cc1 + O[N+](=O)[O-] (nitric acid) -> NC(=S)Nc1ccc([N+](=O)[O-])cc1[N+](=O)[O-] + O (water)	nitration of the aromatic ring with nitric acid	-111
NC(=S)Nc1ccc([N+](=O)[O-])cc1 + O[N+](=O)[O-] (nitric acid) -> NC(=S)Nc1ccc([N+](=O)[O-])c([N+](=O)[O-])c1 + O (water)	nitration of the aromatic ring with nitric acid	-76
NC(=S)Nc1ccc([N+](=O)[O-])cc1 + 3 [H][H] (hydrogen) -> NC(=S)Nc1ccc(N)cc1 + 2 O (water)	reduction of the nitro group with hydrogen	-462
NC(=S)Nc1ccc([N+](=O)[O-])cc1 + ClCl (chlorine) -> NC(=S)Nc1ccc([N+](=O)[O-])cc1Cl + Cl (hydrogen chloride)	chlorination of the aromatic ring	-115